Tautomeric equilibria, computed (isolated molecules, 298.15 K, machine-learned potential, ±0.2 kcal/mol)

| tautomer A | tautomer B | ΔH (A to B) (kcal/mol) | ΔG (A to B) (kcal/mol) |
| --- | --- | --- | --- |
| OC#CCOc1ccccc1 | O=C=CCOc1ccccc1 | -31.8 | -31.0 |
| OC#CCS | O=C=CCS | -31.0 | -29.8 |
| OC#CC[SiH3] | O=C=CC[SiH3] | -28.3 | -27.4 |